# Geometry, calculated (isolated molecules, Å, at the energy minimum)

42
C13H19Br2N3O2S3
N 3.073 4.021 2.390
C -1.981 -1.220 -3.333
C 2.301 -1.295 0.077
H 1.005 -3.436 -1.193
C -0.036 -1.756 -0.292
C 0.315 -2.648 -1.479
H 2.973 4.803 3.020
H -2.176 -1.867 -4.188
H 4.005 3.927 2.016
Br -0.789 -4.213 -3.610
C -1.835 1.315 3.565
O 1.080 5.169 1.486
C 0.611 0.303 0.845
C -0.398 0.262 1.801
C 0.001 2.562 2.373
H 2.385 -2.087 0.828
H -0.938 -0.658 1.976
S -1.679 -1.056 -0.595
H 2.099 1.556 -0.104
S 1.945 4.072 1.194
H -1.661 0.503 4.270
H 0.740 -2.019 -2.259
H -2.809 -0.509 -3.260
O 2.636 3.957 -0.051
N 0.927 -0.803 0.012
H -3.839 -3.232 -3.064
C -2.033 -2.089 -2.071
H -0.233 3.454 2.937
C 1.335 1.484 0.656
H -1.377 -3.949 -1.244
H -1.923 2.243 4.125
N -0.678 -0.596 -3.516
C -1.003 -3.219 -1.955
Br -0.226 -3.157 1.318
H -0.586 0.201 -2.898
C -0.721 1.392 2.561
H 2.955 -0.475 0.352
C 1.027 2.586 1.431
S -3.730 -2.706 -1.835
H -0.586 -0.259 -4.463
H -2.786 1.121 3.071
H 2.610 -1.680 -0.891

Structure: Cc1cc(N(C)[C@]2(Br)C[C@H](Br)[C@](S)(CN)S2)cc(S(N)(=O)=O)c1

42
C13H19Br2N3O2S3
C -2.343 0.488 2.219
N -4.815 1.091 3.043
C 2.065 -1.144 -3.004
C 0.431 -0.005 -1.651
O -3.325 -0.233 4.497
C -0.394 1.886 2.116
H 4.550 -2.202 -2.181
H 4.339 -0.934 0.448
S -3.720 -0.132 3.129
H 2.681 -3.953 -2.093
Br 2.467 -2.370 -4.454
H -5.054 1.431 3.963
Br 0.939 1.951 -2.434
C 0.565 2.865 2.730
C 4.094 -1.480 -1.501
H -1.652 1.702 3.851
H 0.174 -0.419 -3.774
N -0.837 0.027 -1.103
S 1.736 -0.467 -0.486
C -2.138 0.036 0.930
H -5.621 0.830 2.494
H -2.794 -0.713 0.512
H 0.650 3.761 2.116
H 0.626 1.873 0.231
H -2.868 0.256 -1.506
C -0.196 1.457 0.797
S 1.992 -3.277 -1.160
O -4.250 -1.241 2.403
N 4.638 -1.672 -0.175
C 0.581 -0.890 -2.884
H 0.067 -1.834 -2.688
C -1.479 1.397 2.828
C -1.934 0.199 -2.054
H -1.796 1.122 -2.624
H -1.980 -0.646 -2.736
H 4.370 -0.482 -1.847
H 1.560 2.427 2.810
C 2.572 -1.618 -1.644
H 0.241 3.159 3.725
H 4.320 -2.551 0.214
C -1.046 0.530 0.208
H 2.584 -0.223 -3.265

Structure: Cc1cc(N(C)[C@]2(Br)C[C@H](Br)[C@@](S)(CN)S2)cc(S(N)(=O)=O)c1